**Computed conformers (gas phase, atoms numbered as in the SMILES, hydrogens last, machine-learned potential, ±0.4 kJ/mol)**

Sc1nc2ccc(Cc3ccccc3)cc2[nH]1:

| conformer | shape | ΔE (kJ/mol) |
| --- | --- | --- |
| 1 | H18-S1-C2-N3 0°; C6-C7-C8-C9 121°; C7-C8-C9-C10 118° | 0.0 |
| 2 | H18-S1-C2-N3 1°; C6-C7-C8-C9 65°; C7-C8-C9-C10 64° | 0.5 |
| 3 | H18-S1-C2-N3 -142°; C6-C7-C8-C9 58°; C7-C8-C9-C10 57° | 6.1 |
| 4 | H18-S1-C2-N3 -177°; C6-C7-C8-C9 123°; C7-C8-C9-C10 118° | 6.2 |

c1ccc(Cc2ccc3nc[nH]c3c2)cc1:

| conformer | shape | ΔE (kJ/mol) |
| --- | --- | --- |
| 1 | C3-C4-C5-C6 106°; C4-C5-C6-C7 156° | 0.0 |
| 2 | C3-C4-C5-C6 -58°; C4-C5-C6-C7 -59° | 0.8 |
| 3 | C3-C4-C5-C6 63°; C4-C5-C6-C7 64° | 1.0 |

c1nc2ccc(C3CC3)cc2[nH]1:

| conformer | shape | ΔE (kJ/mol) |
| --- | --- | --- |
| 1 | C5-C6-C7-C8 35° | 0.0 |
| 2 | C5-C6-C7-C8 57° | 3.1 |

Brc1ccc2ccc(Cc3ccccc3)nc2c1:

| conformer | shape | ΔE (kJ/mol) |
| --- | --- | --- |
| 1 | C7-C8-C9-C10 65°; C8-C9-C10-C11 63° | 0.0 |
| 2 | C7-C8-C9-C10 -73°; C8-C9-C10-C11 -60° | 0.0 |
| 3 | C7-C8-C9-C10 -58°; C8-C9-C10-C11 -67° | 0.2 |

C#Cc1ccc2ccc(C(=O)OC)cc2n1:

| conformer | shape | ΔE (kJ/mol) |
| --- | --- | --- |
| 1 | C8-C9-C10-O11 1°; C9-C10-O12-C13 -180° | 0.0 |
| 2 | C8-C9-C10-O11 -179°; C9-C10-O12-C13 179° | 2.2 |

C#Cc1ccc2ccc(C(=O)OC)nc2c1:

| conformer | shape | ΔE (kJ/mol) |
| --- | --- | --- |
| 1 | C8-C9-C10-O11 0°; C9-C10-O12-C13 180° | 0.0 |
| 2 | C8-C9-C10-O11 -179°; C9-C10-O12-C13 180° | 6.3 |
| 3 | C8-C9-C10-O11 -35°; C9-C10-O12-C13 -15° | 30.4 |